Calculated reaction energies (gas phase, 298.15 K, ±3 kJ/mol):

reaction	type	ΔH (kJ/mol)	Gibbs energy of reaction (kJ/mol)	log10 K
CON=CC=Cc1cccs1 + methane, C ⇌ 2-vinylthiophene, C=Cc1cccs1 + CC=NOC	exchange of groups with methane	36.4	26.7	-4.7
OOCC=COc1ccccc1 + methane, C ⇌ C=COc1ccccc1 + CCOO	exchange of groups with methane	17.1	5.9	-1.0
C#Cc1cc(C(C)C)[nH]n1 + chlorine, ClCl ⇌ C#Cc1n[nH]c(C(C)C)c1Cl + hydrogen chloride, Cl	chlorination of the aromatic ring	-110.6	-108.5	19.0
CC(=O)C1CCCC(C(C)=O)N1 + hydrogen cyanide, C#N ⇌ CC(=O)C1CCCC(C(C)(O)C#N)N1	addition of hydrogen cyanide to the carbonyl group	-56.8	-7.9	1.4
CCC=NC(=O)CNC(C)=O + methane, C ⇌ CCC=NC=O + CCNC(C)=O	exchange of groups with methane	49.9	39.4	-6.9
NC(=O)C1C(=O)OCC1CCl + methane, C ⇌ CC1COC(=O)C1C(N)=O + chloromethane, CCl	exchange of groups with methane	18.6	12.3	-2.2
COC(=O)CC(=O)c1cccc(C(=O)O)c1 + hydroxylamine, NO ⇌ COC(=O)CC(=NO)c1cccc(C(=O)O)c1 + water, O	oxime formation	-46.2	-39.0	6.8